## Computed proton affinities (gas phase, 298.15 K, ±0.6 kcal/mol)

### CS(=O)(=O)CC(=O)C=Cc1ccc(Cl)cc1

| ion formed | atom | proton affinity (kcal/mol) |
| --- | --- | --- |
| CS(=O)(=O)CC(=[OH+])C=Cc1ccc(Cl)cc1 | O | 211.2 |

### C#Cc1ccc(N)nn1

| ion formed | atom | proton affinity (kcal/mol) |
| --- | --- | --- |
| C#Cc1ccc(N)n[nH+]1 | N | 227.2 |
| C#Cc1ccc(N)[nH+]n1 | N | 224.5 |
| C#Cc1ccc([NH3+])nn1 | N | 199.8 |